Conformers, computed (isolated molecules, atoms numbered as in the SMILES, hydrogens last, ±0.4 kJ/mol)

**BCP(C)C**

| conformer | shape | relative energy (kJ/mol) |
| --- | --- | --- |
| 1 | H6-B1-C2-P3 -92°; B1-C2-P3-C4 176° | 0.0 |
| 2 | H6-B1-C2-P3 -84°; B1-C2-P3-C4 58° | 0.3 |
| 3 | H6-B1-C2-P3 178°; B1-C2-P3-C4 51° | 10.4 |

15
BCP(C)C conformer 1, 0.0 kJ/mol
B 0.623 2.230 -0.203
C -0.476 1.150 -0.359
P 0.418 -0.459 -0.682
C -1.040 -1.575 -0.693
C 1.028 -0.812 1.014
H 1.062 2.506 0.870
H 1.091 2.751 -1.166
H -1.085 1.301 -1.251
H -1.114 1.009 0.515
H -0.699 -2.609 -0.735
H -1.641 -1.380 -1.580
H -1.659 -1.438 0.195
H 0.241 -0.691 1.760
H 1.399 -1.836 1.052
H 1.854 -0.147 1.262

15
BCP(C)C conformer 2, 0.3 kJ/mol
B 0.624 0.937 1.367
C -0.821 0.413 1.275
P -1.013 -0.432 -0.388
C 0.299 -1.723 -0.325
C -0.222 0.758 -1.552
H 1.511 0.221 1.713
H 0.893 2.046 1.022
H -1.596 1.178 1.291
H -1.077 -0.368 1.992
H 0.214 -2.328 -1.227
H 0.119 -2.375 0.529
H 1.310 -1.327 -0.260
H 0.824 0.971 -1.333
H -0.286 0.335 -2.555
H -0.780 1.694 -1.549

15
BCP(C)C conformer 3, 10.4 kJ/mol
B -0.829 1.467 0.904
C 0.626 1.212 0.410
P 1.103 -0.356 -0.445
C -0.205 -0.428 -1.732
C 0.416 -1.585 0.736
H -1.070 2.483 1.481
H -1.724 0.699 0.732
H 1.305 1.356 1.261
H 0.898 2.049 -0.249
H -0.141 -1.385 -2.250
H -0.039 0.359 -2.466
H -1.207 -0.323 -1.313
H -0.632 -1.393 0.972
H 0.501 -2.581 0.301
H 0.999 -1.573 1.656

**CO[C@H]1CCCN[C@H](S(N)(=O)=O)[C@@H](Cl)C1**

| conformer | shape | relative energy (kJ/mol) |
| --- | --- | --- |
| 1 | C1-O2-C3-C4 167°; N7-C8-S9-N10 149°; C8-S9-N10-H28 -137° | 0.0 |
| 2 | C1-O2-C3-C4 68°; N7-C8-S9-N10 159°; C8-S9-N10-H28 89° | 2.3 |
| 3 | C1-O2-C3-C4 -66°; N7-C8-S9-N10 156°; C8-S9-N10-H28 -137° | 9.0 |
| 4 | C1-O2-C3-C4 81°; N7-C8-S9-N10 37°; C8-S9-N10-H28 127° | 11.0 |
| 5 | C1-O2-C3-C4 77°; N7-C8-S9-N10 159°; C8-S9-N10-H28 127° | 12.0 |

**CO[C@H]1CCCN[C@@H](S(N)(=O)=O)[C@H](Cl)C1**

| conformer | shape | relative energy (kJ/mol) |
| --- | --- | --- |
| 1 | C1-O2-C3-C4 81°; N7-C8-S9-N10 -149°; C8-S9-N10-H28 -94° | 0.0 |
| 2 | C1-O2-C3-C4 168°; N7-C8-S9-N10 -149°; C8-S9-N10-H28 -96° | 1.6 |
| 3 | C1-O2-C3-C4 166°; N7-C8-S9-N10 -149°; C8-S9-N10-H28 -95° | 5.8 |
| 4 | C1-O2-C3-C4 168°; N7-C8-S9-N10 97°; C8-S9-N10-H28 -135° | 8.0 |
| 5 | C1-O2-C3-C4 82°; N7-C8-S9-N10 -148°; C8-S9-N10-H28 138°; hydrogen bond N7-H···O11 2.24 Å | 8.1 |

**C=C[C@H](C)[S@](C)=O**

| conformer | shape | relative energy (kJ/mol) |
| --- | --- | --- |
| 1 | C1-C2-C3-C4 -125°; C2-C3-S5-C6 -71° | 0.0 |
| 2 | C1-C2-C3-C4 -2°; C2-C3-S5-C6 61° | 2.5 |
| 3 | C1-C2-C3-C4 19°; C2-C3-S5-C6 -61° | 3.8 |
| 4 | C1-C2-C3-C4 -154°; C2-C3-S5-C6 53° | 5.3 |
| 5 | C1-C2-C3-C4 -125°; C2-C3-S5-C6 -176° | 6.3 |

17
C=C[C@H](C)[S@](C)=O conformer 1, 0.0 kJ/mol
C 0.905 1.580 1.353
C 0.429 0.342 1.218
C -0.559 -0.070 0.180
C -1.792 -0.737 0.777
S 0.196 -1.293 -0.958
C 1.305 -0.158 -1.794
O -0.854 -1.652 -1.943
H 1.606 1.830 2.135
H 0.592 2.375 0.688
H 0.752 -0.435 1.904
H -0.846 0.778 -0.447
H -2.331 -0.023 1.397
H -1.504 -1.584 1.401
H -2.447 -1.095 -0.014
H 1.833 -0.738 -2.546
H 2.007 0.265 -1.080
H 0.707 0.616 -2.272

17
C=C[C@H](C)[S@](C)=O conformer 2, 2.5 kJ/mol
C -0.459 -1.111 1.771
C 0.247 -0.067 1.335
C -0.207 0.897 0.291
C -1.556 0.620 -0.348
S 1.089 1.096 -0.997
C 1.157 -0.605 -1.570
O 2.361 1.346 -0.277
H -1.449 -1.333 1.398
H -0.061 -1.765 2.533
H 1.235 0.126 1.735
H -0.201 1.905 0.717
H -1.615 -0.395 -0.737
H -1.744 1.315 -1.165
H -2.349 0.742 0.387
H 1.389 -1.258 -0.732
H 1.953 -0.635 -2.309
H 0.211 -0.878 -2.033

17
C=C[C@H](C)[S@](C)=O conformer 3, 3.8 kJ/mol
C -0.452 -1.689 1.519
C -0.400 -0.412 1.138
C -0.514 0.070 -0.274
C -1.129 -0.915 -1.253
S 1.145 0.483 -0.942
C 1.566 1.771 0.238
O 0.909 1.175 -2.232
H -0.353 -1.959 2.560
H -0.605 -2.492 0.813
H -0.256 0.350 1.894
H -1.051 1.021 -0.309
H -2.135 -1.180 -0.932
H -1.175 -0.470 -2.244
H -0.537 -1.828 -1.319
H 1.740 1.339 1.220
H 0.767 2.511 0.260
H 2.480 2.225 -0.136

17
C=C[C@H](C)[S@](C)=O conformer 4, 5.3 kJ/mol
C -2.190 -0.124 0.786
C -1.158 -0.466 0.014
C -0.253 0.523 -0.634
C 0.426 0.015 -1.895
S 1.011 1.165 0.546
C 1.665 -0.404 1.129
O 0.273 1.750 1.689
H -2.798 -0.874 1.270
H -2.438 0.914 0.956
H -0.913 -1.514 -0.128
H -0.798 1.446 -0.841
H -0.317 -0.150 -2.674
H 1.159 0.730 -2.267
H 0.931 -0.934 -1.715
H 2.077 -0.973 0.297
H 0.869 -0.946 1.633
H 2.454 -0.157 1.834

**C=C[C@H](C)[S@@](C)=O**

| conformer | shape | relative energy (kJ/mol) |
| --- | --- | --- |
| 1 | C1-C2-C3-C4 -121°; C2-C3-S5-C6 -59° | 0.0 |
| 2 | C1-C2-C3-C4 3°; C2-C3-S5-C6 70° | 2.2 |
| 3 | C1-C2-C3-C4 -146°; C2-C3-S5-C6 62° | 2.6 |
| 4 | C1-C2-C3-C4 1°; C2-C3-S5-C6 -164° | 6.1 |
| 5 | C1-C2-C3-C4 -142°; C2-C3-S5-C6 -175° | 8.4 |

17
C=C[C@H](C)[S@@](C)=O conformer 1, 0.0 kJ/mol
C -0.908 1.978 0.212
C -0.299 1.011 -0.473
C 0.692 0.067 0.116
C 2.045 0.146 -0.583
S 0.129 -1.670 -0.062
C -1.411 -1.523 0.845
O -0.228 -1.860 -1.490
H -1.610 2.646 -0.267
H -0.711 2.135 1.265
H -0.510 0.867 -1.527
H 0.797 0.229 1.192
H 2.455 1.149 -0.483
H 1.928 -0.078 -1.643
H 2.749 -0.567 -0.155
H -1.195 -1.261 1.880
H -2.039 -0.770 0.374
H -1.886 -2.500 0.799

17
C=C[C@H](C)[S@@](C)=O conformer 2, 2.2 kJ/mol
C 0.673 1.744 -1.237
C 0.894 1.254 -0.017
C 0.867 -0.195 0.348
C 0.625 -1.181 -0.776
S -0.312 -0.446 1.738
C -1.840 -0.137 0.847
O -0.292 -1.897 2.046
H 0.717 2.808 -1.421
H 0.457 1.104 -2.081
H 1.117 1.939 0.794
H 1.804 -0.448 0.853
H 1.484 -1.198 -1.446
H -0.254 -0.920 -1.363
H 0.485 -2.177 -0.360
H -1.805 0.849 0.388
H -1.980 -0.918 0.104
H -2.638 -0.181 1.584

17
C=C[C@H](C)[S@@](C)=O conformer 3, 2.6 kJ/mol
C 1.280 2.181 0.291
C 0.895 0.920 0.491
C -0.517 0.450 0.382
C -0.893 -0.657 1.349
S -0.874 -0.039 -1.359
C 0.325 -1.370 -1.518
O -2.207 -0.688 -1.352
H 0.560 2.956 0.060
H 2.318 2.470 0.360
H 1.638 0.164 0.724
H -1.198 1.296 0.498
H -1.844 -1.101 1.058
H -0.986 -0.253 2.356
H -0.132 -1.437 1.372
H 0.134 -2.127 -0.761
H 0.165 -1.791 -2.507
H 1.335 -0.972 -1.443

17
C=C[C@H](C)[S@@](C)=O conformer 4, 6.1 kJ/mol
C -2.101 1.500 -0.633
C -1.509 0.720 0.271
C -0.071 0.300 0.236
C 0.727 0.844 -0.934
S -0.086 -1.535 0.211
C 1.638 -1.790 0.650
O -0.866 -1.964 1.398
H -3.147 1.751 -0.538
H -1.570 1.911 -1.480
H -2.081 0.321 1.099
H 0.397 0.551 1.193
H 0.678 1.931 -0.943
H 0.328 0.479 -1.880
H 1.775 0.561 -0.871
H 2.291 -1.446 -0.149
H 1.842 -1.272 1.585
H 1.755 -2.862 0.785

**O=C(O[C@H]1CC[C@H]2CCCC[C@]23NCC[C@H]3O1)[C@H]1CCCN1**

| conformer | shape | relative energy (kJ/mol) |
| --- | --- | --- |
| 1 | O1-C2-O3-C4 -2°; C2-O3-C4-C5 83°; O1-C2-C18-C19 -116°; C6 on C7 axial; N13 on C12 axial; C16 on C12 equatorial | 0.0 |
| 2 | O1-C2-O3-C4 -8°; C2-O3-C4-C5 157°; O1-C2-C18-C19 -116°; C6 on C7 axial; N13 on C12 axial; C16 on C12 equatorial | 1.2 |
| 3 | O1-C2-O3-C4 -5°; C2-O3-C4-C5 153°; O1-C2-C18-C19 -115°; C6 on C7 axial; N13 on C12 axial; C16 on C12 equatorial; hydrogen bond N22-H···O1 2.24 Å | 1.5 |
| 4 | O1-C2-O3-C4 0°; C2-O3-C4-C5 81°; O1-C2-C18-C19 94°; C6 on C7 axial; N13 on C12 axial; C16 on C12 equatorial | 6.7 |
| 5 | O1-C2-O3-C4 -6°; C2-O3-C4-C5 158°; O1-C2-C18-C19 -115°; C6 on C7 axial; N13 on C12 axial; C16 on C12 equatorial; hydrogen bond N22-H···O1 2.22 Å | 16.0 |